Enthalpies of homolysis, computed (isolated molecules, 298.15 K, from a machine-learned potential, ±2 kJ/mol)

CN(C[N+](=O)[O-])C(=O)CC(N)=O:

bond,radicals formed,enthalpy of homolysis (kJ/mol)
N-H,CN(C[N+](=O)[O-])C(=O)CC([NH])=O + hydrogen atom ([H]),481
C-N,CN(C[N+](=O)[O-])C(=O)C[C]=O + amino radical ([NH2]),431
C-N,C[N]C[N+](=O)[O-] + NC(=O)C[C]=O,402
C-H,[CH2]N(C[N+](=O)[O-])C(=O)CC(N)=O + hydrogen atom ([H]),400
C-H,CN([CH][N+](=O)[O-])C(=O)CC(N)=O + hydrogen atom ([H]),396
C-N,methyl radical ([CH3]) + NC(=O)CC(=O)[N]C[N+](=O)[O-],393
C-H,CN(C[N+](=O)[O-])C(=O)[CH]C(N)=O + hydrogen atom ([H]),391
C-N,C[N]C(=O)CC(N)=O + [CH2][N+](=O)[O-],384
C-C,CN([C]=O)C[N+](=O)[O-] + [CH2]C(N)=O,358
C-C,[CH2]C(=O)N(C)C[N+](=O)[O-] + N[C]=O,356
C-N,[CH2]N(C)C(=O)CC(N)=O + O=[N+][O-],227

CN(C[N+](=O)[O-])C(=O)CC=O:

bond,radicals formed,enthalpy of homolysis (kJ/mol)
C-H,[CH2]N(C[N+](=O)[O-])C(=O)CC=O + hydrogen atom ([H]),400
C-N,C[N]C[N+](=O)[O-] + O=[C]CC=O,397
C-H,CN([CH][N+](=O)[O-])C(=O)CC=O + hydrogen atom ([H]),397
C-N,methyl radical ([CH3]) + O=CCC(=O)[N]C[N+](=O)[O-],391
C-N,C[N]C(=O)CC=O + [CH2][N+](=O)[O-],384
C-H,CN(C[N+](=O)[O-])C(=O)[CH]C=O + hydrogen atom ([H]),384
C-H,CN(C[N+](=O)[O-])C(=O)C[C]=O + hydrogen atom ([H]),380
C-C,CN([C]=O)C[N+](=O)[O-] + [CH2]C=O,331
C-C,[CH2]C(=O)N(C)C[N+](=O)[O-] + formyl radical ([CH]=O),328
C-N,[CH2]N(C)C(=O)CC=O + O=[N+][O-],227

CN(C[N+](=O)[O-])C(=O)CCN:

bond,radicals formed,enthalpy of homolysis (kJ/mol)
N-H,CN(C[N+](=O)[O-])C(=O)CC[NH] + hydrogen atom ([H]),423
C-H,CN([CH][N+](=O)[O-])C(=O)CCN + hydrogen atom ([H]),414
C-H,CN(C[N+](=O)[O-])C(=O)[CH]CN + hydrogen atom ([H]),401
C-N,C[N]C[N+](=O)[O-] + NCC[C]=O,400
C-H,[CH2]N(C[N+](=O)[O-])C(=O)CCN + hydrogen atom ([H]),398
C-N,methyl radical ([CH3]) + NCCC(=O)[N]C[N+](=O)[O-],390
C-H,CN(C[N+](=O)[O-])C(=O)C[CH]N + hydrogen atom ([H]),388
C-N,C[N]C(=O)CCN + [CH2][N+](=O)[O-],386
C-C,CN([C]=O)C[N+](=O)[O-] + [CH2]CN,377
C-N,[CH2]CC(=O)N(C)C[N+](=O)[O-] + amino radical ([NH2]),367
C-C,[CH2]C(=O)N(C)C[N+](=O)[O-] + [CH2]N,340
C-N,[CH2]N(C)C(=O)CCN + O=[N+][O-],229

CN(C[N+](=O)[O-])C(=O)CCO:

bond,radicals formed,enthalpy of homolysis (kJ/mol)
O-H,CN(C[N+](=O)[O-])C(=O)CC[O] + hydrogen atom ([H]),454
C-H,CN(C[N+](=O)[O-])C(=O)[CH]CO + hydrogen atom ([H]),407
C-O,[CH2]CC(=O)N(C)C[N+](=O)[O-] + hydroxyl radical ([OH]),406
C-N,C[N]C[N+](=O)[O-] + O=[C]CCO,402
C-H,CN(C[N+](=O)[O-])C(=O)C[CH]O + hydrogen atom ([H]),400
C-H,[CH2]N(C[N+](=O)[O-])C(=O)CCO + hydrogen atom ([H]),399
C-H,CN([CH][N+](=O)[O-])C(=O)CCO + hydrogen atom ([H]),396
C-N,methyl radical ([CH3]) + O=C(CCO)[N]C[N+](=O)[O-],394
C-N,C[N]C(=O)CCO + [CH2][N+](=O)[O-],385
C-C,CN([C]=O)C[N+](=O)[O-] + [CH2]CO,380
C-C,[CH2]C(=O)N(C)C[N+](=O)[O-] + [CH2]O,361
C-N,[CH2]N(C)C(=O)CCO + O=[N+][O-],227

CN(C[N+](=O)[O-])C(=O)CCc1ccccc1:

bond,radicals formed,enthalpy of homolysis (kJ/mol)
C-H,CN(C[N+](=O)[O-])C(=O)CCc1cc[c]cc1 + hydrogen atom ([H]),472
C-H,CN(C[N+](=O)[O-])C(=O)CCc1c[c]ccc1 + hydrogen atom ([H]),472
C-H,CN(C[N+](=O)[O-])C(=O)CCc1[c]cccc1 + hydrogen atom ([H]),471
C-C,[CH2]CC(=O)N(C)C[N+](=O)[O-] + phenyl radical ([c]1ccccc1),433
C-H,[CH2]N(C[N+](=O)[O-])C(=O)CCc1ccccc1 + hydrogen atom ([H]),399
C-N,C[N]C[N+](=O)[O-] + O=[C]CCc1ccccc1,397
C-H,CN(C[N+](=O)[O-])C(=O)[CH]Cc1ccccc1 + hydrogen atom ([H]),395
C-H,CN([CH][N+](=O)[O-])C(=O)CCc1ccccc1 + hydrogen atom ([H]),392
C-N,methyl radical ([CH3]) + O=C(CCc1ccccc1)[N]C[N+](=O)[O-],386
C-N,C[N]C(=O)CCc1ccccc1 + [CH2][N+](=O)[O-],380
C-C,CN([C]=O)C[N+](=O)[O-] + [CH2]Cc1ccccc1,373
C-H,CN(C[N+](=O)[O-])C(=O)C[CH]c1ccccc1 + hydrogen atom ([H]),372
C-C,[CH2]C(=O)N(C)C[N+](=O)[O-] + benzyl radical ([CH2]c1ccccc1),314
C-N,[CH2]N(C)C(=O)CCc1ccccc1 + O=[N+][O-],231

CN(C[N+](=O)[O-])C(=O)CN:

bond,radicals formed,enthalpy of homolysis (kJ/mol)
N-H,CN(C[N+](=O)[O-])C(=O)C[NH] + hydrogen atom ([H]),421
C-H,[CH2]N(C[N+](=O)[O-])C(=O)CN + hydrogen atom ([H]),399
C-H,CN([CH][N+](=O)[O-])C(=O)CN + hydrogen atom ([H]),394
C-N,C[N]C[N+](=O)[O-] + NC[C]=O,393
C-N,methyl radical ([CH3]) + NCC(=O)[N]C[N+](=O)[O-],387
C-N,C[N]C(=O)CN + [CH2][N+](=O)[O-],382
C-N,[CH2]C(=O)N(C)C[N+](=O)[O-] + amino radical ([NH2]),347
C-C,CN([C]=O)C[N+](=O)[O-] + [CH2]N,339
C-H,CN(C[N+](=O)[O-])C(=O)[CH]N + hydrogen atom ([H]),334
C-N,[CH2]N(C)C(=O)CN + O=[N+][O-],228